Reaction energies (computed, gas phase, 298.15 K, ±4 kJ/mol):

| reaction | heat of reaction (kJ/mol) | Gibbs energy of reaction (kJ/mol) |
| --- | --- | --- |
| CC(=O)Nc1cccc(C)c1NC(C)=O + chlorine (ClCl) = CC(=O)Nc1cccc(CCl)c1NC(C)=O + hydrogen chloride (Cl) | -120.7 | -116.9 |
| CC(=O)Nc1cccc(C)c1NC(C)=O + methane (C) = ethane (CC) + CC(=O)Nc1c(C)cccc1NC=O | 44.7 | 42.7 |
| CC(=O)Nc1cccc(C)c1NC(C)=O + nitric acid (O[N+](=O)[O-]) = CC(=O)Nc1c(C)ccc([N+](=O)[O-])c1NC(C)=O + water (O) | -124.6 | -116.7 |
| CC(=O)Nc1cccc(C)c1NC(C)=O + chlorine (ClCl) = CC(=O)Nc1cc(Cl)cc(C)c1NC(C)=O + hydrogen chloride (Cl) | -119.9 | -118.2 |